Enthalpies of homolysis of Nc1cnn[nH]1, computed (gas phase, 298.15 K, machine-learned potential, ±0.4 kcal/mol)

| bond | radicals formed | enthalpy of homolysis (kcal/mol) |
| --- | --- | --- |
| C-H | Nc1[c]nn[nH]1 + [H] | 119.8 |
| C-N | [NH2] + [c]1cnn[nH]1 | 109.7 |
| N-H | NC1=CN=N[N]1 + [H] | 88.8 |
| N-H | [NH]c1cnn[nH]1 + [H] | 85.6 |